## Tautomeric equilibria (calculated, gas phase, 298.15 K, from a machine-learned potential, ±0.5 kcal/mol)

tautomer A: tautomer B | ΔH (A to B) (kcal/mol) | ΔG (A to B) (kcal/mol) | B at equilibrium (%)
- COC(=O)CC(CC=O)NC(C)=O: COC(=O)CC(C=CO)NC(C)=O | 2.7 | 3.9 | <1
- COC(=O)CC(CC=O)NC(C)=O: COC(O)=CC(CC=O)NC(C)=O | 22.5 | 22.7 | <1
- COC(=O)CC(CC=O)NC(C)=O: COC(O)=CC(C=CO)N=C(C)O | 46.5 | 47.1 | <1
- COC(=O)CC(CC=O)NC(C)=O: C=C(O)NC(C=C(O)OC)CC=O | 51.8 | 52.8 | <1
- N#CCC(C=O)Oc1ccccc1: N#CCC(=CO)Oc1ccccc1 | 3.7 | 4.2 | <1
- C#CC1CCCCC1NC(C)=O: C#CC1CCCCC1N=C(C)O | 13.9 | 14.4 | <1
- C#CC1CCCCC1NC(C)=O: C#CC1CCCCC1NC(=C)O | 25.8 | 26.7 | <1
- O=C(C=CCCO)CCO: OCC=CCC(O)=CCO | 13.4 | 13.3 | <1
- O=C(C=CCCO)CCO: O=C(CC=CCO)CCO | 2.8 | 2.3 | 2
- O=C(C=CCCO)CCO: OCC=CC=C(O)CCO | 9.7 | 9.8 | <1
- O=C(C=CCCO)CCO: OCC=C(O)C=CCCO | 11.1 | 10.9 | <1
- C#CCC(=O)c1cccc(S)c1: C#CC=C(O)c1cccc(S)c1 | 2.5 | 2.6 | 1
- C#CCC(=O)c1cccc(S)c1: C#CCC(=O)C1=CC=CC(=S)C1 | 23.9 | 23.8 | <1
- C#CCC(=O)c1cccc(S)c1: C#CC=C(O)C1=CC=CC(=S)C1 | 24.7 | 24.9 | <1